**Bond lengths and angles, calculated (isolated molecules, atoms numbered as in the SMILES, hydrogens last)**

CC(=O)[C@H]1C(=O)N[C@H]1N

bond	length (Å)
C1-C2	1.501
C2=O3	1.212
C2-C4	1.512
C4-C5	1.551
C5=O6	1.202
C5-N7	1.361
N7-C8	1.491
C8-N9	1.417
C8-C4	1.551
C1-H10	1.090
C1-H11	1.091
C1-H12	1.085
C4-H13	1.087
N7-H14	1.008
C8-H15	1.089
N9-H16	1.008
N9-H17	1.010

angle	value (degrees)
C1-C2-O3	122.7
C1-C2-C4	114.5
O3-C2-C4	122.6
C2-C4-C5	109.4
C2-C4-C8	119.7
C5-C4-C8	85.7
C4-C5-O6	134.5
C4-C5-N7	91.4
O6-C5-N7	134.1
C5-N7-C8	95.3
N7-C8-N9	120.3
N7-C8-C4	86.7
N9-C8-C4	118.1

CC(=O)[C@H]1C(=O)N[C@@H]1N

bond	length (Å)
C1-C2	1.501
C2=O3	1.210
C2-C4	1.512
C4-C5	1.549
C5=O6	1.202
C5-N7	1.364
N7-C8	1.487
C8-N9	1.427
C8-C4	1.538
C1-H10	1.085
C1-H11	1.091
C1-H12	1.091
C4-H13	1.089
N7-H14	1.008
C8-H15	1.087
N9-H16	1.011
N9-H17	1.009

angle	value (degrees)
C1-C2-O3	123.4
C1-C2-C4	115.0
O3-C2-C4	121.6
C2-C4-C5	111.9
C2-C4-C8	117.4
C5-C4-C8	86.2
C4-C5-O6	134.9
C4-C5-N7	91.2
O6-C5-N7	133.9
C5-N7-C8	95.3
N7-C8-N9	118.2
N7-C8-C4	87.1
N9-C8-C4	115.6

COC(=O)[C@H]1O[C@H]1C1CCC1

bond	length (Å)
C1-O2	1.432
O2-C3	1.343
C3=O4	1.201
C3-C5	1.495
C5-O6	1.417
O6-C7	1.426
C7-C8	1.490
C8-C9	1.547
C9-C10	1.545
C10-C11	1.544
C7-C5	1.475
C11-C8	1.547
C1-H12	1.086
C1-H13	1.083
C1-H14	1.087
C5-H15	1.083
C7-H16	1.088
C8-H17	1.088
C9-H18	1.088
C9-H19	1.091
C10-H20	1.087
C10-H21	1.088
C11-H22	1.091
C11-H23	1.086

angle	value (degrees)
C1-O2-C3	114.3
O2-C3-O4	124.3
O2-C3-C5	109.3
O4-C3-C5	126.4
C3-C5-O6	116.8
C3-C5-C7	120.5
O6-C5-C7	59.0
C5-O6-C7	62.5
O6-C7-C8	117.9
O6-C7-C5	58.5
C8-C7-C5	123.9
C7-C8-C9	117.4
C7-C8-C11	117.6
C9-C8-C11	88.0